## Enthalpies of homolysis, calculated (isolated molecules, 298.15 K, some bonds left out, ±1.9 kJ/mol)

### C#CCOC(=O)CCl

bond: radicals formed; enthalpy of homolysis (kJ/mol)
C-C: [C]#C + [CH2]OC(=O)CCl; 507.4
C-O: C#C[CH2] + [O]C(=O)CCl; 314.3
C-O: C#CC[O] + O=[C]CCl; 410.6
C-C: C#CCO[C]=O + [CH2]Cl; 367.9
C-Cl: C#CCOC([CH2])=O + chlorine atom, [Cl]; 318.1
C-H: [C]#CCOC(=O)CCl + hydrogen atom, [H]; 560.2
C-H: C#C[CH]OC(=O)CCl + hydrogen atom, [H]; 367.6
C-H: C#CCOC(=O)[CH]Cl + hydrogen atom, [H]; 382.7

### C=COCC1CO1

C-O: vinyl radical, [CH]=C + [O]CC1CO1; 422.9
C-O: C=C[O] + [CH2]C1CO1; 261.0
C-C: [CH2]OC=C + [CH]1CO1; 392.4
C-H: [CH]=COCC1CO1 + hydrogen atom, [H]; 472.0
C-H: C=[C]OCC1CO1 + hydrogen atom, [H]; 459.5
C-H: C=CO[CH]C1CO1 + hydrogen atom, [H]; 397.2
C-H: C=COC[C]1CO1 + hydrogen atom, [H]; 435.8
C-H: C=COCC1[CH]O1 + hydrogen atom, [H]; 433.0

### CCCOCC(C)=O

C-C: methyl radical, [CH3] + [CH2]COCC(C)=O; 379.2
C-C: ethyl radical, [CH2]C + [CH2]OCC(C)=O; 364.1
C-O: [CH2]CC + CC(=O)C[O]; 358.0
C-O: CCC[O] + [CH2]C(C)=O; 329.4
C-C: [CH2]OCCC + acetyl radical, C[C]=O; 330.6
C-C: CCCOC[C]=O + methyl radical, [CH3]; 354.3
C-H: [CH2]CCOCC(C)=O + hydrogen atom, [H]; 425.3
C-H: C[CH]COCC(C)=O + hydrogen atom, [H]; 418.3
C-H: CC[CH]OCC(C)=O + hydrogen atom, [H]; 401.3
C-H: CCCO[CH]C(C)=O + hydrogen atom, [H]; 351.2
C-H: [CH2]C(=O)COCCC + hydrogen atom, [H]; 400.1

### NCCOC(=O)C(O)O

C-N: amino radical, [NH2] + [CH2]COC(=O)C(O)O; 366.1
C-C: [CH2]N + [CH2]OC(=O)C(O)O; 352.0
C-O: NCC[O] + O=[C]C(O)O; 426.3
C-C: NCCO[C]=O + O[CH]O; 379.8
C-O: NCCOC(=O)[CH]O + hydroxyl radical, [OH]; 356.9
N-H: [NH]CCOC(=O)C(O)O + hydrogen atom, [H]; 422.9
C-H: N[CH]COC(=O)C(O)O + hydrogen atom, [H]; 374.4
C-H: NC[CH]OC(=O)C(O)O + hydrogen atom, [H]; 420.0
C-H: NCCOC(=O)[C](O)O + hydrogen atom, [H]; 354.0
O-H: NCCOC(=O)C([O])O + hydrogen atom, [H]; 447.3